Calculated conformers of FC(F)/C=C/C=C/C=C\[SiH3] (isolated molecules, atoms numbered as in the SMILES, hydrogens last, from a machine-learned potential, ±0.1 kcal/mol):

conformer	shape	ΔE (kcal/mol)
1	F1-C2-C4-C5 121°; C4-C5-C6-C7 179°; C6-C7-C8-C9 178°	0.00
2	F1-C2-C4-C5 -122°; C4-C5-C6-C7 179°; C6-C7-C8-C9 -37°	2.86
3	F1-C2-C4-C5 -119°; C4-C5-C6-C7 -25°; C6-C7-C8-C9 179°	2.97
4	F1-C2-C4-C5 -120°; C4-C5-C6-C7 -33°; C6-C7-C8-C9 -38°	5.72
5	F1-C2-C4-C5 6°; C4-C5-C6-C7 -32°; C6-C7-C8-C9 -38°	6.46